**Conformers of CC(C)(C)N1CCO[C@H](C#N)C1 (computed, isolated molecules, atoms numbered as in the SMILES, hydrogens last, from a machine-learned potential, ±0.4 kJ/mol)**

conformer: shape | energy above the lowest (kJ/mol)
- 1: C1-C2-N5-C6 58°; C2 on N5 equatorial; C10 on C9 axial | 0.0
- 2: C1-C2-N5-C6 63°; C2 on N5 equatorial; C10 on C9 equatorial | 2.2
- 3: C1-C2-N5-C6 -174°; C2 on N5 axial; C10 on C9 equatorial | 24.5
- 4: C1-C2-N5-C6 48° | 31.2